Electron affinities of radicals, calculated (gas phase, 298.15 K, from a machine-learned potential, ±2 kJ/mol)

radical	anion	electron affinity (kJ/mol)
COc1cccc(C=CCC[O])c1	COc1cccc(C=CCC[O-])c1	234.1
[CH2]S(=O)(=O)C=Cc1ccccc1	[CH2-]S(=O)(=O)C=Cc1ccccc1	234.5